## Isomers of C10H12O2 (calculated, gas phase, 298.15 K, ±0.2 kcal/mol)

{"isomer": "C#CC/C=C(/C(=O)OC)C1CC1", "delta_h_relative_to_the_lowest_isomer_listed_kcal_per_mol": 0.0}
{"isomer": "C#CC/C=C(\\C(=O)OC)C1CC1", "delta_h_relative_to_the_lowest_isomer_listed_kcal_per_mol": 0.1}